Reaction enthalpies from bond strengths (computed, isolated molecules, 298.15 K, bond dissociation enthalpies in kcal/mol, ±0.6 kcal/mol):

C=Cc1cc(C=C)cc(C(=O)OC)c1 + CCl → C=Cc1cc(C)cc(C(=O)OC)c1 + C=CCl: ΔH 1.5 kcal/mol
  broken: C-C in C=Cc1cc(C=C)cc(C(=O)OC)c1 116.1, C-Cl in CCl 83.6
  formed: C-C in C=Cc1cc(C)cc(C(=O)OC)c1 103.6, C-Cl in C=CCl 94.6